Calculated positions (Å), molecules relaxed and distorted. Atoms in the order of the SMILES, hydrogens last

[SiH3]/C=C/C=N/c1ccncc1

5.357 eV higher:
atom x y z
Si1 -4.546 -0.600 -1.075
C2 -3.008 -0.205 -0.432
C3 -1.797 -0.561 -0.695
C4 -0.538 -0.163 -0.129
N5 0.522 -0.323 -0.670
C6 1.752 -0.007 0.052
C7 2.869 0.482 -0.873
C8 3.917 0.899 0.038
N9 4.196 0.814 1.343
C10 3.085 0.144 1.990
C11 1.926 -0.140 1.352
H12 -5.260 0.489 -1.374
H13 -4.384 -1.600 -2.193
H14 -5.527 -1.362 -0.164
H15 -2.880 0.595 0.649
H16 -1.744 -1.114 -1.516
H17 -0.562 0.631 0.799
H18 2.834 0.631 -1.740
H19 4.730 1.171 -0.431
H20 3.390 0.141 3.074
H21 1.176 -0.600 2.021

Relaxed:
atom x y z
Si1 -4.597 -0.576 -1.052
C2 -2.990 -0.059 -0.275
C3 -1.793 -0.440 -0.751
C4 -0.539 -0.033 -0.133
N5 0.583 -0.409 -0.617
C6 1.752 -0.015 0.055
C7 2.821 0.485 -0.684
C8 3.977 0.855 -0.015
N9 4.148 0.738 1.307
C10 3.125 0.234 1.998
C11 1.916 -0.152 1.433
H12 -5.357 0.610 -1.492
H13 -4.295 -1.435 -2.212
H14 -5.420 -1.318 -0.078
H15 -2.994 0.582 0.604
H16 -1.701 -1.077 -1.623
H17 -0.602 0.612 0.749
H18 2.738 0.584 -1.757
H19 4.815 1.260 -0.567
H20 3.278 0.131 3.065
H21 1.132 -0.575 2.045

C=C[C@H](CC#N)C[C@@H](C=C)OC(C)=O

Relaxed:
atom x y z
C1 1.931 -1.999 -0.204
C2 1.241 -1.614 0.868
C3 1.021 -0.182 1.254
C4 1.544 0.092 2.675
C5 0.828 -0.688 3.686
N6 0.240 -1.317 4.457
C7 -0.456 0.207 1.144
C8 -0.988 0.129 -0.273
C9 -2.436 0.490 -0.358
C10 -3.345 -0.289 -0.941
O11 -0.215 1.083 -1.044
C12 -0.098 0.820 -2.363
C13 0.636 1.928 -3.060
O14 -0.531 -0.169 -2.893
H15 2.386 -1.274 -0.868
H16 2.053 -3.043 -0.451
H17 0.785 -2.361 1.511
H18 1.597 0.453 0.580
H19 2.603 -0.156 2.738
H20 1.431 1.148 2.917
H21 -0.594 1.226 1.516
H22 -1.060 -0.450 1.771
H23 -0.825 -0.860 -0.698
H24 -2.722 1.437 0.087
H25 -4.387 -0.008 -0.977
H26 -3.059 -1.223 -1.404
H27 0.864 1.627 -4.076
H28 0.005 2.816 -3.074
H29 1.546 2.178 -2.520

5.424 eV higher:
atom x y z
C1 1.917 -2.032 -0.157
C2 1.300 -1.521 0.884
C3 0.990 -0.307 1.243
C4 1.584 0.055 2.742
C5 0.869 -0.692 3.679
N6 0.255 -1.313 4.322
C7 -0.286 0.112 1.172
C8 -0.979 0.044 -0.226
C9 -2.357 0.499 -0.411
C10 -3.294 -0.292 -0.947
O11 -0.188 1.024 -1.037
C12 -0.072 0.816 -2.239
C13 0.641 1.883 -2.948
O14 -0.504 -0.121 -2.859
H15 2.438 -1.391 -0.942
H16 1.978 -3.044 -0.502
H17 0.872 -2.404 1.470
H18 1.651 0.520 0.570
H19 2.632 -0.110 2.726
H20 1.606 1.033 2.900
H21 -0.573 1.212 1.654
H22 -1.123 -0.465 1.932
H23 -0.818 -0.887 -0.644
H24 -2.690 1.484 0.174
H25 -4.414 -0.152 -1.103
H26 -2.967 -1.131 -1.341
H27 0.961 1.627 -4.124
H28 -0.159 2.766 -3.085
H29 1.639 2.107 -2.512